Bonds broken and formed, computed (gas phase, 298.15 K, bond dissociation enthalpies in kJ/mol, machine-learned potential, ±2 kJ/mol)

C=COC(C=CC(=C)C)S(C)=O + water, O → C=C(C)C=CC(O)S(C)=O + vinyl alcohol, C=CO
Broken: C-O in C=COC(C=CC(=C)C)S(C)=O 189.5, O-H in water, O 496.4
Formed: C-O in C=C(C)C=CC(O)S(C)=O 333.1, O-H in vinyl alcohol, C=CO 357.9
ΔH = 685.9 - 691.0 = -5.1 kJ/mol